A distorted molecule, computed positions (Å) and forces (eV/Å, ±0.009). Atoms in the order of the SMILES, hydrogens last

C=CC[C@H]1CC[C@H]1CC

Energy above the relaxed shape: 0.394 eV

{"atoms": ["C", "C", "C", "C", "C", "C", "C", "C", "C", "H", "H", "H", "H", "H", "H", "H", "H", "H", "H", "H", "H", "H", "H", "H", "H"],
 "positions": [[-3.137, -1.529, 0.597], [-2.513, -0.521, -0.076], [-1.014, -0.503, -0.393], [-0.36, 0.657, 0.337], [-0.208, 0.499, 1.847], [1.243, -0.032, 1.602], [1.19, 0.625, 0.206], [1.877, -0.015, -0.994], [1.745, 0.763, -2.22], [-4.178, -1.435, 0.775], [-2.609, -2.341, 0.997], [-3.068, 0.328, -0.433], [-0.802, -0.523, -1.434], [-0.602, -1.468, 0.011], [-0.794, 1.589, -0.04], [-0.939, -0.185, 2.339], [-0.188, 1.415, 2.366], [1.29, -1.104, 1.529], [2.015, 0.291, 2.311], [1.57, 1.71, 0.336], [1.501, -1.046, -1.098], [2.961, -0.122, -0.719], [2.253, 0.266, -3.062], [0.686, 0.878, -2.517], [2.143, 1.771, -2.164]],
 "forces": [[0.662, 2.583, -1.304], [0.508, -1.545, 0.148], [-0.927, -1.404, 2.444], [0.43, 0.557, -1.392], [-0.16, -2.019, -0.064], [-0.141, 0.406, 0.312], [0.732, 1.751, 0.454], [0.947, -0.967, 2.408], [-0.664, 0.487, -2.305], [-0.765, -0.149, 0.239], [0.613, -1.029, 0.342], [-0.318, 0.17, -0.037], [-0.002, 0.339, -0.963], [-0.232, 0.725, -0.315], [-0.146, -0.045, 0.242], [0.549, 0.457, -0.307], [-0.051, 1.145, 0.53], [-0.1, -0.514, -0.016], [-0.127, 0.009, -0.253], [-0.488, -1.519, -0.343], [0.094, 0.313, -0.151], [-0.764, 0.02, -0.236], [-0.18, 0.197, 0.207], [0.362, -0.07, 0.096], [0.169, 0.101, 0.264]]}